**Bond lengths and angles (computed, isolated molecules, atoms numbered as in the SMILES, hydrogens last)**

N#CNc1nnc(C(N)=O)s1:

bond: length (Å)
N1#C2: 1.160
C2-N3: 1.335
N3-C4: 1.381
C4:N5: 1.303
N5:N6: 1.364
N6:C7: 1.297
C7-C8: 1.489
C8-N9: 1.346
C8=O10: 1.216
C7:S11: 1.727
S11:C4: 1.721

angle: value (degrees)
N1-C2-N3: 178.5
C2-N3-C4: 122.8
N3-C4-N5: 120.3
N3-C4-S11: 123.3
N5-C4-S11: 116.4
C4-N5-N6: 110.7
N5-N6-C7: 112.8
N6-C7-C8: 124.7
N6-C7-S11: 115.2
C8-C7-S11: 120.0
C7-C8-N9: 113.9
C7-C8-O10: 120.3
N9-C8-O10: 125.8
C7-S11-C4: 84.9

N#COB(O)[C@@H]1CCCSCNC1:

bond: length (Å)
N1#C2: 1.160
C2-O3: 1.289
O3-B4: 1.427
B4-O5: 1.343
B4-C6: 1.558
C6-C7: 1.555
C7-C8: 1.528
C8-C9: 1.525
C9-S10: 1.814
S10-C11: 1.818
C11-N12: 1.441
N12-C13: 1.455
C13-C6: 1.536

angle: value (degrees)
N1-C2-O3: 178.5
C2-O3-B4: 118.0
O3-B4-O5: 120.0
O3-B4-C6: 116.7
O5-B4-C6: 123.2
B4-C6-C7: 107.3
B4-C6-C13: 112.0
C7-C6-C13: 112.3
C6-C7-C8: 114.9
C7-C8-C9: 117.1
C8-C9-S10: 114.9
C9-S10-C11: 100.6
S10-C11-N12: 113.6
C11-N12-C13: 116.9

N#COB(O)[C@@H]1OC[C@H](/C=N\O)N1C(=O)c1nnc(C#N)s1:

bond: length (Å)
N1#C2: 1.158
C2-O3: 1.295
O3-B4: 1.403
B4-O5: 1.340
B4-C6: 1.594
C6-O7: 1.417
O7-C8: 1.421
C8-C9: 1.532
C9-C10: 1.500
C10=N11: 1.273
N11-O12: 1.405
C9-N13: 1.461
N13-C14: 1.342
C14=O15: 1.223
C14-C16: 1.492
C16:N17: 1.306
N17:N18: 1.355
N18:C19: 1.311
C19-C20: 1.426
C20#N21: 1.157
C19:S22: 1.718
N13-C6: 1.477
S22:C16: 1.708

angle: value (degrees)
N1-C2-O3: 176.2
C2-O3-B4: 121.1
O3-B4-O5: 117.7
O3-B4-C6: 115.5
O5-B4-C6: 125.7
B4-C6-O7: 112.7
B4-C6-N13: 113.4
O7-C6-N13: 103.2
C6-O7-C8: 107.3
O7-C8-C9: 104.2
C8-C9-C10: 112.8
C8-C9-N13: 100.3
C10-C9-N13: 112.2
C9-C10-N11: 124.1

N#COB(O)c1ccnc(N)c1:

bond: length (Å)
N1#C2: 1.158
C2-O3: 1.294
O3-B4: 1.400
B4-O5: 1.342
B4-C6: 1.555
C6:C7: 1.403
C7:C8: 1.383
C8:N9: 1.337
N9:C10: 1.333
C10-N11: 1.374
C10:C12: 1.405
C12:C6: 1.387

angle: value (degrees)
N1-C2-O3: 176.2
C2-O3-B4: 121.3
O3-B4-O5: 116.7
O3-B4-C6: 116.3
O5-B4-C6: 127.0
B4-C6-C7: 121.8
B4-C6-C12: 120.5
C7-C6-C12: 117.7
C6-C7-C8: 118.7
C7-C8-N9: 123.9
C8-N9-C10: 117.7
N9-C10-N11: 116.4
N9-C10-C12: 122.7
N11-C10-C12: 120.8

N#COB(O)n1nc(O[C@@](Cl)([N+](=O)[O-])C(F)(F)F)nc1Br:

bond: length (Å)
N1#C2: 1.157
C2-O3: 1.298
O3-B4: 1.381
B4-O5: 1.328
B4-N6: 1.460
N6:N7: 1.382
N7:C8: 1.304
C8-O9: 1.349
O9-C10: 1.368
C10-Cl11: 1.742
C10-N12: 1.562
N12=O13: 1.213
N12-O14: 1.208
C10-C15: 1.552
C15-F16: 1.322
C15-F17: 1.323
C15-F18: 1.322
C8:N19: 1.355
N19:C20: 1.309
C20-Br21: 1.845
C20:N6: 1.360

angle: value (degrees)
N1-C2-O3: 176.3
C2-O3-B4: 120.8
O3-B4-O5: 122.2
O3-B4-N6: 116.8
O5-B4-N6: 121.0
B4-N6-N7: 115.7
B4-N6-C20: 136.4
N7-N6-C20: 107.9
N6-N7-C8: 101.8
N7-C8-O9: 119.1
N7-C8-N19: 117.0
O9-C8-N19: 123.8
C8-O9-C10: 118.6
O9-C10-Cl11: 114.7

N#COB(OC(F)(F)F)c1c(N)nnnc1N:

bond: length (Å)
N1#C2: 1.158
C2-O3: 1.293
O3-B4: 1.399
B4-O5: 1.377
O5-C6: 1.356
C6-F7: 1.321
C6-F8: 1.325
C6-F9: 1.321
B4-C10: 1.522
C10:C11: 1.413
C11-N12: 1.342
C11:N13: 1.355
N13:N14: 1.308
N14:N15: 1.307
N15:C16: 1.355
C16-N17: 1.341
C16:C10: 1.414

angle: value (degrees)
N1-C2-O3: 175.2
C2-O3-B4: 129.9
O3-B4-O5: 123.1
O3-B4-C10: 117.7
O5-B4-C10: 119.2
B4-O5-C6: 131.1
O5-C6-F7: 111.5
O5-C6-F8: 111.5
O5-C6-F9: 107.7
F7-C6-F8: 109.0
F7-C6-F9: 108.6
F8-C6-F9: 108.6
B4-C10-C11: 124.4
B4-C10-C16: 123.4